Isomers (computed, gas phase, 298.15 K):

**C8H16O2 (±1.9 kJ/mol)**

| isomer | relative enthalpy (kJ/mol) |
| --- | --- |
| C=CC[C@](O)(OC)C(C)C | 116.6 |
| CCCC[C@H](C)C(=O)OC | 13.6 |
| CCCC(=O)OCC(C)C | 0.0 |
| CO[C@H]1CCC[C@H](OC)C1 | 121.5 |
| CCO[C@H]1COC[C@@H](C)C1 | 106.5 |
| COC[C@H](CO)CC1CC1 | 199.5 |

**C10H14 (±0.8 kJ/mol)**

| isomer | relative enthalpy (kJ/mol) |
| --- | --- |
| CC#CC/C=C/C1CCC1 | 0.0 |
| CC#CC/C=C\C1CCC1 | 8.1 |

**C9H12N2OS (±2 kJ/mol)**

| isomer | relative enthalpy (kJ/mol) |
| --- | --- |
| C(/C[C@H]1CCSC1)=N\c1cnco1 | 146.7 |
| C=C[C@H]1CCC[C@@H]1Oc1cnns1 | 259.1 |
| CC(=O)N[C@H](N)c1ccccc1S | 0.0 |
| c1ccc(SC[C@H]2CCNO2)nc1 | 247.1 |
| CC(=O)Nc1csc2c1CNCC2 | 42.8 |
| c1cnnc(OC[C@H]2CCSC2)c1 | 182.3 |
| C(=N/[C@H]1CCOCN1)/c1ccsc1 | 185.2 |
| CC(=O)N[C@H]1Cc2c[nH]cc2CS1 | 30.1 |